Dissociation curves of O=C1C[C@@H](Br)N1 and chloroform (ClC(Cl)Cl), C···Cl, calculated (isolated molecules, molecules kept rigid in the shapes that they have in contact, zero with the same shapes far apart, ±0.4 kJ/mol):

distance (Å): energy (kJ/mol)
3.27: -11
3.47: -22
3.67: -25
3.87: -23
4.07: -21
4.37: -16
4.67: -12
5.17: -8
5.67: -5
6.67: -2
7.67: -1
9.67: -1